Bonds broken and formed (calculated, gas phase, 298.15 K, bond dissociation enthalpies in kJ/mol, ±3 kJ/mol)

CC(=O)NCCc1cccc(C(C)(C)C)c1 + ClCl (chlorine) → CC(C)(C)c1cccc(CCNC(=O)CCl)c1 + Cl (hydrogen chloride); broken C-H in CC(=O)NCCc1cccc(C(C)(C)C)c1 412.3, Cl-Cl in ClCl (chlorine) 242.0; formed C-Cl in CC(C)(C)c1cccc(CCNC(=O)CCl)c1 336.3, H-Cl in Cl (hydrogen chloride) 431.1; ΔH 654.3 - 767.4 = -113.1 kJ/mol